Calculated enthalpies of homolysis (isolated molecules, 298.15 K, ±0.6 kcal/mol):

COP(=O)(Cc1ccc(N)cc1)OC

{"bond": "C-H", "radicals_formed": "COP(=O)(Cc1[c]cc(N)cc1)OC + [H]", "enthalpy_of_homolysis_kcal_per_mol": 113.6}
{"bond": "C-H", "radicals_formed": "COP(=O)(Cc1c[c]c(N)cc1)OC + [H]", "enthalpy_of_homolysis_kcal_per_mol": 113.2}
{"bond": "O-P", "radicals_formed": "C[O] + CO[P](=O)Cc1ccc(N)cc1", "enthalpy_of_homolysis_kcal_per_mol": 110.1}
{"bond": "C-C", "radicals_formed": "[CH2]P(=O)(OC)OC + Nc1cc[c]cc1", "enthalpy_of_homolysis_kcal_per_mol": 105.8}
{"bond": "C-N", "radicals_formed": "COP(=O)(Cc1cc[c]cc1)OC + [NH2]", "enthalpy_of_homolysis_kcal_per_mol": 104.3}
{"bond": "C-H", "radicals_formed": "[CH2]OP(=O)(Cc1ccc(N)cc1)OC + [H]", "enthalpy_of_homolysis_kcal_per_mol": 99.7}
{"bond": "C-O", "radicals_formed": "[CH3] + COP([O])(=O)Cc1ccc(N)cc1", "enthalpy_of_homolysis_kcal_per_mol": 90.9}
{"bond": "N-H", "radicals_formed": "COP(=O)(Cc1ccc([NH])cc1)OC + [H]", "enthalpy_of_homolysis_kcal_per_mol": 90.7}
{"bond": "C-H", "radicals_formed": "COP(=O)([CH]c1ccc(N)cc1)OC + [H]", "enthalpy_of_homolysis_kcal_per_mol": 87.8}
{"bond": "C-P", "radicals_formed": "CO[P](=O)OC + [CH2]c1ccc(N)cc1", "enthalpy_of_homolysis_kcal_per_mol": 80.6}

COP(=O)(Cc1ccc([N+](=O)[O-])cc1)OC

{"bond": "C-H", "radicals_formed": "COP(=O)(Cc1c[c]c([N+](=O)[O-])cc1)OC + [H]", "enthalpy_of_homolysis_kcal_per_mol": 115.6}
{"bond": "C-H", "radicals_formed": "COP(=O)(Cc1[c]cc([N+](=O)[O-])cc1)OC + [H]", "enthalpy_of_homolysis_kcal_per_mol": 113.6}
{"bond": "O-P", "radicals_formed": "C[O] + CO[P](=O)Cc1ccc([N+](=O)[O-])cc1", "enthalpy_of_homolysis_kcal_per_mol": 110.3}
{"bond": "C-C", "radicals_formed": "[CH2]P(=O)(OC)OC + O=[N+]([O-])c1cc[c]cc1", "enthalpy_of_homolysis_kcal_per_mol": 105.5}
{"bond": "C-H", "radicals_formed": "[CH2]OP(=O)(Cc1ccc([N+](=O)[O-])cc1)OC + [H]", "enthalpy_of_homolysis_kcal_per_mol": 99.5}
{"bond": "C-O", "radicals_formed": "[CH3] + COP([O])(=O)Cc1ccc([N+](=O)[O-])cc1", "enthalpy_of_homolysis_kcal_per_mol": 91.4}
{"bond": "C-H", "radicals_formed": "COP(=O)([CH]c1ccc([N+](=O)[O-])cc1)OC + [H]", "enthalpy_of_homolysis_kcal_per_mol": 89.9}
{"bond": "C-P", "radicals_formed": "CO[P](=O)OC + [CH2]c1ccc([N+](=O)[O-])cc1", "enthalpy_of_homolysis_kcal_per_mol": 80.3}
{"bond": "C-N", "radicals_formed": "COP(=O)(Cc1cc[c]cc1)OC + O=[N+][O-]", "enthalpy_of_homolysis_kcal_per_mol": 73.8}

COP(=O)(Cc1ccco1)OC

{"bond": "C-H", "radicals_formed": "COP(=O)(Cc1[c]cco1)OC + [H]", "enthalpy_of_homolysis_kcal_per_mol": 120.8}
{"bond": "C-H", "radicals_formed": "COP(=O)(Cc1cc[c]o1)OC + [H]", "enthalpy_of_homolysis_kcal_per_mol": 120.0}
{"bond": "C-H", "radicals_formed": "COP(=O)(Cc1c[c]co1)OC + [H]", "enthalpy_of_homolysis_kcal_per_mol": 119.9}
{"bond": "C-C", "radicals_formed": "[CH2]P(=O)(OC)OC + [c]1ccco1", "enthalpy_of_homolysis_kcal_per_mol": 112.6}
{"bond": "O-P", "radicals_formed": "C[O] + CO[P](=O)Cc1ccco1", "enthalpy_of_homolysis_kcal_per_mol": 110.5}
{"bond": "C-H", "radicals_formed": "[CH2]OP(=O)(Cc1ccco1)OC + [H]", "enthalpy_of_homolysis_kcal_per_mol": 99.9}
{"bond": "C-O", "radicals_formed": "[CH3] + COP([O])(=O)Cc1ccco1", "enthalpy_of_homolysis_kcal_per_mol": 91.0}
{"bond": "C-H", "radicals_formed": "COP(=O)([CH]c1ccco1)OC + [H]", "enthalpy_of_homolysis_kcal_per_mol": 85.3}
{"bond": "C-P", "radicals_formed": "CO[P](=O)OC + [CH2]c1ccco1", "enthalpy_of_homolysis_kcal_per_mol": 76.7}